# Bond lengths and angles, calculated (isolated molecules, atoms numbered as in the SMILES, hydrogens last)

## CCn1ncnc1F

bond,length (Å)
C1-C2,1.517
C2-N3,1.450
N3:N4,1.362
N4:C5,1.319
C5:N6,1.365
N6:C7,1.301
C7-F8,1.312
C7:N3,1.335

angle,value (degrees)
C1-C2-N3,111.6
C2-N3-N4,121.8
C2-N3-C7,130.3
N4-N3-C7,107.9
N3-N4-C5,102.4
N4-C5-N6,115.7
C5-N6-C7,100.7
N6-C7-F8,125.9
N6-C7-N3,113.4
F8-C7-N3,120.8

## CCn1ncnc1Oc1cn(C(N)=O)cc1C

bond,length (Å)
C1-C2,1.518
C2-N3,1.449
N3:N4,1.362
N4:C5,1.315
C5:N6,1.365
N6:C7,1.315
C7-O8,1.335
O8-C9,1.376
C9:C10,1.365
C10:N11,1.388
N11-C12,1.403
C12-N13,1.364
C12=O14,1.209
N11:C15,1.381
C15:C16,1.364
C16-C17,1.491
C7:N3,1.341
C16:C9,1.428

angle,value (degrees)
C1-C2-N3,111.7
C2-N3-N4,121.8
C2-N3-C7,129.3
N4-N3-C7,108.7
N3-N4-C5,102.4
N4-C5-N6,115.6
C5-N6-C7,101.4
N6-C7-O8,129.9
N6-C7-N3,111.9
O8-C7-N3,118.2
C7-O8-C9,120.3
O8-C9-C10,130.8
O8-C9-C16,119.1
C10-C9-C16,110.0

## CCn1ncnn1

bond,length (Å)
C1-C2,1.516
C2-N3,1.453
N3:N4,1.323
N4:C5,1.327
C5:N6,1.346
N6:N7,1.313
N7:N3,1.319

angle,value (degrees)
C1-C2-N3,111.2
C2-N3-N4,123.1
C2-N3-N7,122.7
N4-N3-N7,114.1
N3-N4-C5,101.1
N4-C5-N6,112.9
C5-N6-N7,105.7
N6-N7-N3,106.2